Electron affinities of radicals, calculated (isolated molecules, 298.15 K, ±0.6 kcal/mol):

radical                                   anion                                    electron affinity (kcal/mol)
O=C(CCC(Oc1cncs1)C1=NN=C(F)[N]1)c1ccccc1  O=C(CCC(Oc1cncs1)c1nnc(F)[n-]1)c1ccccc1  94.1
O=C([CH]CCO)c1cccnn1                      O=C([CH-]CCO)c1cccnn1                    60.8
O=C([CH]CNc1ncn[nH]1)N1CCCCC1             O=C([CH-]CNc1ncn[nH]1)N1CCCCC1           57.7
O=C(CC[N]c1ncn[nH]1)N1CCCCC1              O=C(CC[N-]c1ncn[nH]1)N1CCCCC1            56.0
O=C(CCNC1=NC=N[N]1)N1CCCCC1               O=C(CCNc1ncn[n-]1)N1CCCCC1               62.9
O=C([CH]CO)C1(C(F)F)CNC1                  O=C([CH-]CO)C1(C(F)F)CNC1                59.8
[O]CCC(=O)C1(C(F)F)CNC1                   O=C(CC[O-])C1(C(F)F)CNC1                 65.3
O=C([CH]COC1CCC2CCCCC2CCO1)c1ccccc1       O=C([CH-]COC1CCC2CCCCC2CCO1)c1ccccc1     53.4
O=C([CH]Cc1ccccc1)N1CCCSC1CCCc1cocn1      O=C([CH-]Cc1ccccc1)N1CCCSC1CCCc1cocn1    48.8
O=C([CH]Cl)Nc1cnoc1                       O=C([CH-]Cl)Nc1cnoc1                     51.9
O=C(CCl)[N]c1cnoc1                        O=C(CCl)[N-]c1cnoc1                      77.4
O=C([CH]Cl)n1ncnn1                        O=C([CH-]Cl)n1ncnn1                      67.1
O=C([CH]F)C1CC(F)Cc2ccccc21               O=C([CH-]F)C1CC(F)Cc2ccccc21             51.6
O=C(CF)[C]1CC(F)Cc2ccccc21                O=C(CF)[C-]1CC(F)Cc2ccccc21              51.6
O=C([CH]F)Nc1ccc(C(=O)O)c2c1CCC(O)C2      O=C([CH-]F)Nc1ccc(C(=O)O)c2c1CCC(O)C2    50.5
O=C(CF)[N]c1ccc(C(=O)O)c2c1CCC(O)C2       O=C(CF)[N-]c1ccc(C(=O)O)c2c1CCC(O)C2     78.5
[O]C(=O)c1ccc(NC(=O)CF)c2c1CC(O)CC2       O=C(CF)Nc1ccc(C(=O)[O-])c2c1CCC(O)C2     85.1
[O]C1CCc2c(NC(=O)CF)ccc(C(=O)O)c2C1       O=C(CF)Nc1ccc(C(=O)O)c2c1CCC([O-])C2     55.3
O=C([CH]F)Nc1nnsn1                        O=C([CH-]F)Nc1nnsn1                      52.0